Dissociation curves (calculated, isolated molecules, molecules kept rigid in the shapes that they have in contact, zero with the same shapes far apart, from a machine-learned potential, ±0.1 kcal/mol):

**CC#CCN and CNC(C)=O (N-methylacetamide), N···H**

distance (Å): interaction energy (kcal/mol)
- 1.66: -3.2
- 1.86: -6.5
- 2.06: -7.2
- 2.26: -6.8
- 2.46: -6.0
- 2.76: -4.7
- 3.06: -3.5
- 3.56: -2.2
- 4.06: -1.4
- 5.06: -0.7
- 6.06: -0.4
- 8.06: -0.2

**NC=O (formamide) and c1ccc2[nH]ccc2c1 (indole), O···H**

- 1.56: -3.4
- 1.76: -7.7
- 1.96: -8.6
- 2.16: -8.1
- 2.36: -7.1
- 2.66: -5.6
- 2.96: -4.3
- 3.46: -2.8
- 3.96: -1.9
- 4.96: -0.9
- 5.96: -0.5
- 7.96: -0.2

**CC/C=C/C#N and C (methane), C···C**

- 3.23: -0.7
- 3.43: -1.4
- 3.63: -1.5
- 3.83: -1.4
- 4.03: -1.2
- 4.33: -0.9
- 4.63: -0.7
- 5.13: -0.4
- 5.63: -0.2
- 6.63: -0.1
- 7.63: 0.0
- 9.63: 0.0

**[SH-] (hydrosulfide) and Cc1ccccc1 (toluene), S···H**

- 2.28: -7.2
- 2.48: -8.8
- 2.68: -9.2
- 2.88: -8.9
- 3.08: -8.3
- 3.38: -7.2
- 3.68: -6.1
- 4.18: -4.5
- 4.68: -3.3
- 5.68: -1.8
- 6.68: -1.0
- 8.68: -0.5

**C=CCC[P@@H]S and c1ccncc1 (pyridine), P···C**

- 3.24: -2.8
- 3.44: -5.0
- 3.64: -5.5
- 3.84: -5.2
- 4.04: -4.6
- 4.34: -3.6
- 4.64: -2.7
- 5.14: -1.6
- 5.64: -1.0
- 6.64: -0.4
- 7.64: -0.2
- 9.64: -0.1

**C=O (formaldehyde) and CC(C)=O (acetone), O···C**

- 2.52: -2.4
- 2.72: -4.7
- 2.92: -5.2
- 3.12: -5.0
- 3.32: -4.4
- 3.62: -3.4
- 3.92: -2.6
- 4.42: -1.7
- 4.92: -1.2
- 5.92: -0.6
- 6.92: -0.3
- 8.92: -0.2